Relaxed molecules: calculated positions (Å); atoms in the order of the SMILES, hydrogens last

OB(O)[C@@H]1CCC=C1c1ccco1

Positions:
O1 -1.180 -1.063 -1.895
B2 -1.745 -0.787 -0.683
O3 -2.887 -1.444 -0.337
C4 -1.164 0.310 0.300
C5 -1.716 1.717 -0.062
C6 -0.665 2.334 -1.001
C7 0.593 1.597 -0.626
C8 0.322 0.508 0.114
C9 1.268 -0.454 0.624
C10 1.098 -1.602 1.340
C11 2.404 -2.146 1.548
C12 3.264 -1.288 0.948
O13 2.595 -0.252 0.378
H14 -0.359 -0.581 -2.024
H15 -3.170 -2.048 -1.026
H16 -1.420 0.048 1.328
H17 -2.712 1.686 -0.503
H18 -1.777 2.314 0.847
H19 -0.576 3.412 -0.870
H20 -0.913 2.165 -2.054
H21 1.585 1.896 -0.932
H22 0.157 -2.005 1.672
H23 2.665 -3.047 2.074
H24 4.332 -1.271 0.842

Bonds of each atom but hydrogen, with their lengths:
O1: B2 1.365, H14 0.961
B2: O1 1.365, O3 1.362, C4 1.583
O3: B2 1.362, H15 0.959
C4: B2 1.583, C5 1.554, C8 1.511, H16 1.091
C5: C4 1.554, C6 1.539, H17 1.090, H18 1.089
C6: C5 1.539, C7 1.505, H19 1.090, H20 1.095
C7: C6 1.505, C8 1.344, H21 1.080
C8: C4 1.511, C7 1.344, C9 1.442
C9: C8 1.442, C10 1.364, O13 1.365
C10: C9 1.364, C11 1.430, H22 1.076
C11: C10 1.430, C12 1.355, H23 1.075
C12: C11 1.355, O13 1.359, H24 1.073
O13: C9 1.365, C12 1.359

Double bond: C7=C8
Aromatic bonds: C9:C10, C9:O13, C10:C11, C11:C12, C12:O13

C=CC[C@@H]1O[C@H]1C#N

Positions:
C1 0.030 0.132 -2.428
C2 -0.712 0.242 -1.329
C3 -0.833 -0.832 -0.292
C4 -0.350 -0.415 1.073
O5 -0.653 0.914 1.497
C6 0.713 0.583 1.245
C7 1.576 0.530 2.407
N8 2.285 0.479 3.319
H9 0.600 -0.765 -2.637
H10 0.079 0.930 -3.153
H11 -1.271 1.152 -1.145
H12 -0.273 -1.718 -0.597
H13 -1.879 -1.131 -0.192
H14 -0.457 -1.152 1.861
H15 1.145 1.047 0.369

Bonds of each atom but hydrogen, with their lengths:
C1: C2 1.331, H9 1.083, H10 1.079
C2: C1 1.331, C3 1.498, H11 1.084
C3: C2 1.498, C4 1.507, H12 1.092, H13 1.092
C4: C3 1.507, O5 1.428, C6 1.468, H14 1.084
O5: C4 1.428, C6 1.428
C6: C4 1.468, O5 1.428, C7 1.448, H15 1.081
C7: C6 1.448, N8 1.156
N8: C7 1.156

Double bond: C1=C2
Triple bond: C7#N8

FC/C=C/C=C/C=C/[C@@H]1CO1

Positions:
F1 5.681 -0.269 -0.935
C2 4.713 0.648 -1.338
C3 3.570 0.631 -0.389
C4 2.316 0.342 -0.765
C5 1.182 0.339 0.132
C6 -0.073 0.047 -0.261
C7 -1.209 0.033 0.633
C8 -2.458 -0.269 0.247
C9 -3.595 -0.304 1.174
C10 -4.747 -1.178 0.928
O11 -4.835 0.221 0.672
H12 4.393 0.374 -2.343
H13 5.200 1.622 -1.367
H14 3.787 0.872 0.646
H15 2.122 0.093 -1.804
H16 1.370 0.581 1.173
H17 -0.259 -0.195 -1.302
H18 -1.021 0.276 1.675
H19 -2.672 -0.501 -0.790
H20 -3.384 -0.024 2.201
H21 -4.748 -1.805 0.045
H22 -5.333 -1.532 1.767

Bonds of each atom but hydrogen, with their lengths:
F1: C2 1.393
C2: F1 1.393, C3 1.486, H12 1.090, H13 1.089
C3: C2 1.486, C4 1.341, H14 1.085
C4: C3 1.341, C5 1.446, H15 1.086
C5: C4 1.446, C6 1.347, H16 1.085
C6: C5 1.347, C7 1.446, H17 1.085
C7: C6 1.446, C8 1.342, H18 1.086
C8: C7 1.342, C9 1.467, H19 1.084
C9: C8 1.467, C10 1.467, O11 1.437, H20 1.085
C10: C9 1.467, O11 1.425, H21 1.083, H22 1.083
O11: C9 1.437, C10 1.425

Double bonds: C3=C4, C5=C6, C7=C8

COc1ccc([C@H]2C=C[C@H](C=O)C=C2)cc1

Positions:
C1 3.982 3.600 -0.405
O2 3.728 2.255 -0.756
C3 2.506 1.756 -0.431
C4 2.286 0.419 -0.776
C5 1.074 -0.179 -0.489
C6 0.051 0.533 0.147
C7 -1.271 -0.145 0.453
C8 -1.946 -0.587 -0.815
C9 -2.350 -1.834 -1.055
C10 -2.247 -2.948 -0.054
C11 -3.655 -3.335 0.369
O12 -4.152 -4.415 0.182
C13 -1.474 -2.541 1.167
C14 -1.068 -1.293 1.402
C15 0.283 1.858 0.482
C16 1.502 2.480 0.200
H17 3.918 3.745 0.675
H18 4.992 3.812 -0.739
H19 3.285 4.277 -0.903
H20 3.079 -0.126 -1.266
H21 0.911 -1.214 -0.759
H22 -1.904 0.602 0.944
H23 -2.061 0.169 -1.583
H24 -2.807 -2.076 -2.007
H25 -1.809 -3.837 -0.512
H26 -4.213 -2.524 0.874
H27 -1.269 -3.317 1.894
H28 -0.520 -1.073 2.310
H29 -0.495 2.428 0.974
H30 1.645 3.513 0.477

Bonds of each atom but hydrogen, with their lengths:
C1: O2 1.413, H17 1.092, H18 1.085, H19 1.092
O2: C1 1.413, C3 1.359
C3: O2 1.359, C4 1.398, C16 1.389
C4: C3 1.398, C5 1.382, H20 1.080
C5: C4 1.382, C6 1.399, H21 1.082
C6: C5 1.399, C7 1.517, C15 1.386
C7: C6 1.517, C8 1.503, C14 1.503, H22 1.095
C8: C7 1.503, C9 1.333, H23 1.084
C9: C8 1.333, C10 1.501, H24 1.083
C10: C9 1.501, C11 1.520, C13 1.501, H25 1.092
C11: C10 1.520, O12 1.203, H26 1.106
O12: C11 1.203
C13: C10 1.501, C14 1.333, H27 1.083
C14: C7 1.503, C13 1.333, H28 1.083
C15: C6 1.386, C16 1.397, H29 1.083
C16: C3 1.389, C15 1.397, H30 1.079

Double bonds: C8=C9, C11=O12, C13=C14
Aromatic bonds: C3:C4, C3:C16, C4:C5, C5:C6, C6:C15, C15:C16

C#CCC(=N)CCCl

Positions:
C1 2.305 -0.878 1.434
C2 1.705 -0.798 0.391
C3 0.960 -0.683 -0.861
C4 0.114 0.571 -0.938
N5 0.173 1.252 -2.009
C6 -0.740 0.906 0.259
C7 -1.567 -0.260 0.766
Cl8 -2.658 -0.878 -0.507
H9 2.848 -0.956 2.343
H10 0.301 -1.550 -0.966
H11 1.635 -0.680 -1.713
H12 -0.465 2.046 -1.961
H13 -0.082 1.213 1.077
H14 -1.390 1.744 0.011
H15 -0.941 -1.092 1.077
H16 -2.195 0.042 1.597

Bonds of each atom but hydrogen, with their lengths:
C1: C2 1.206, H9 1.062
C2: C1 1.206, C3 1.461
C3: C2 1.461, C4 1.515, H10 1.094, H11 1.087
C4: C3 1.515, N5 1.271, C6 1.508
N5: C4 1.271, H12 1.020
C6: C4 1.508, C7 1.517, H13 1.094, H14 1.089
C7: C6 1.517, Cl8 1.787, H15 1.087, H16 1.085
Cl8: C7 1.787

Double bond: C4=N5
Triple bond: C1#C2

CN(C)C/C(CF)=N\O

Positions:
C1 1.737 0.106 0.327
N2 0.732 0.205 -0.718
C3 1.270 -0.274 -1.979
C4 -0.460 -0.558 -0.362
C5 -1.204 0.146 0.735
C6 -1.873 1.441 0.405
F7 -2.833 1.223 -0.579
N8 -1.316 -0.222 1.954
O9 -0.624 -1.410 2.219
H10 1.329 0.456 1.273
H11 2.590 0.730 0.066
H12 2.085 -0.928 0.468
H13 0.528 -0.153 -2.766
H14 1.562 -1.335 -1.932
H15 2.151 0.310 -2.241
H16 -1.116 -0.589 -1.232
H17 -0.224 -1.587 -0.069
H18 -1.148 2.144 -0.003
H19 -2.363 1.849 1.284
H20 -0.822 -1.552 3.147

Bonds of each atom but hydrogen, with their lengths:
C1: N2 1.453, H10 1.088, H11 1.089, H12 1.100
N2: C1 1.453, C3 1.452, C4 1.459
C3: N2 1.452, H13 1.088, H14 1.101, H15 1.089
C4: N2 1.459, C5 1.501, H16 1.090, H17 1.096
C5: C4 1.501, C6 1.494, N8 1.278
C6: C5 1.494, F7 1.392, H18 1.089, H19 1.086
F7: C6 1.392
N8: C5 1.278, O9 1.400
O9: N8 1.400, H20 0.959

Double bond: C5=N8

C=CO[C@@H](/C=C\Cl)OC(F)(F)F

Positions:
C1 -1.242 -0.949 2.109
C2 0.005 -0.532 2.296
O3 0.871 -0.017 1.366
C4 0.395 0.193 0.084
C5 1.356 1.111 -0.590
C6 1.032 2.249 -1.191
Cl7 -0.577 2.853 -1.319
O8 0.399 -1.098 -0.568
C9 -0.456 -1.265 -1.586
F10 -0.309 -2.492 -2.048
F11 -0.246 -0.408 -2.589
F12 -1.735 -1.106 -1.216
H13 -1.787 -1.303 2.970
H14 -1.736 -0.970 1.152
H15 0.489 -0.551 3.260
H16 -0.622 0.585 0.091
H17 2.395 0.813 -0.563
H18 1.765 2.888 -1.657

Bonds of each atom but hydrogen, with their lengths:
C1: C2 1.328, H13 1.079, H14 1.077
C2: C1 1.328, O3 1.371, H15 1.079
O3: C2 1.371, C4 1.384
C4: O3 1.384, C5 1.490, O8 1.446, H16 1.090
C5: C4 1.490, C6 1.327, H17 1.081
C6: C5 1.327, Cl7 1.723, H18 1.078
Cl7: C6 1.723
O8: C4 1.446, C9 1.340
C9: O8 1.340, F10 1.319, F11 1.336, F12 1.341
F10: C9 1.319
F11: C9 1.336
F12: C9 1.341

Double bonds: C1=C2, C5=C6

C#CCCC(O)(O)C(=O)OC

Positions:
C1 0.367 4.073 -0.146
C2 -0.075 2.951 -0.146
C3 -0.584 1.582 -0.169
C4 0.302 0.663 -1.010
C5 -0.213 -0.764 -1.051
O6 -1.477 -0.760 -1.629
O7 0.676 -1.607 -1.753
C8 -0.310 -1.425 0.330
O9 -1.274 -2.064 0.670
O10 0.774 -1.232 1.068
C11 0.754 -1.897 2.340
H12 0.747 5.063 -0.139
H13 -1.597 1.574 -0.569
H14 -0.640 1.211 0.856
H15 0.335 1.026 -2.039
H16 1.319 0.652 -0.624
H17 -1.963 -1.503 -1.246
H18 0.584 -1.384 -2.684
H19 0.664 -2.970 2.195
H20 -0.084 -1.543 2.934
H21 1.697 -1.648 2.811

Bonds of each atom but hydrogen, with their lengths:
C1: C2 1.206, H12 1.060
C2: C1 1.206, C3 1.461
C3: C2 1.461, C4 1.529, H13 1.089, H14 1.092
C4: C3 1.529, C5 1.518, H15 1.092, H16 1.088
C5: C4 1.518, O6 1.390, O7 1.412, C8 1.534
O6: C5 1.390, H17 0.967
O7: C5 1.412, H18 0.962
C8: C5 1.534, O9 1.205, O10 1.325
O9: C8 1.205
O10: C8 1.325, C11 1.435
C11: O10 1.435, H19 1.086, H20 1.086, H21 1.083

Double bond: C8=O9
Triple bond: C1#C2